Calculated reaction enthalpies from bond strengths (gas phase, 298.15 K, bond dissociation enthalpies in kJ/mol, from a machine-learned potential, ±2 kJ/mol):

FCC#CCC(F)F + BrBr → FCC#CCBr + FC(F)Br
Broken: C-C in FCC#CCC(F)F 348.6, Br-Br in BrBr 192.5
Formed: C-Br in FCC#CCBr 236.0, C-Br in FC(F)Br 292.7
ΔH = 541.1 - 528.7 = 12.4 kJ/mol

NCn1nnnc1NN + C → CCn1nnnc1NN + N
Broken: C-N in NCn1nnnc1NN 357.0, C-H in C 438.0
Formed: C-C in CCn1nnnc1NN 360.2, N-H in N 448.6
ΔH = 795.0 - 808.8 = -13.8 kJ/mol